## Isomers, computed (isolated molecules, 298.15 K)

### C5H9BO5 (±0.2 kcal/mol)

isomer	ΔH relative to the lowest isomer listed (kcal/mol)
O=C(CB(O)O)[C@H](O)[C@H]1CO1	0.0
O=C(CB(O)O)[C@H](O)[C@@H]1CO1	2.9

### C7H6FNO2 (±0.5 kcal/mol)

isomer	ΔH relative to the lowest isomer listed (kcal/mol)
O=C(O)Cc1cccnc1F	0.0
COC(=O)c1cncc(F)c1	16.3
CC(=O)Oc1cncc(F)c1	17.3
O=[N+]([O-])c1ccc(CF)cc1	77.4
O=[N+]([O-])c1cccc(CF)c1	77.5